Proton affinities of CC(C)(C)N(OC(F)(F)F)C(=O)O, calculated (isolated molecules, 298.15 K, ±0.6 kcal/mol)

ion formed	atom	proton affinity (kcal/mol)
CC(C)(C)N(OC(F)(F)F)C(O)=[OH+]	O	198.5
CC(C)(C)N(OC(F)(F)F)C(=O)[OH2+]	O	171.7